Reaction thermochemistry (calculated, gas phase, 298.15 K, ±0.03 eV)

reaction	type	ΔH (eV)	ΔG (eV)
CC(=O)Nc1ccncc1O + ClCl → CC(=O)Nc1ccnc(Cl)c1O + Cl	chlorination of the aromatic ring	-1.370	-1.368
CC(=O)Nc1ccncc1O + O[N+](=O)[O-] → CC(=O)Nc1c(O)cncc1[N+](=O)[O-] + O	nitration of the aromatic ring with nitric acid	-1.235	-1.161
CC(=O)Nc1ccncc1O + C → CC + O=CNc1ccncc1O	exchange of groups with methane	0.446	0.435
CC(=O)Nc1ccncc1O + O[N+](=O)[O-] → CC(=O)Nc1ccnc([N+](=O)[O-])c1O + O	nitration of the aromatic ring with nitric acid	-1.404	-1.345
CC(=O)Nc1ccncc1OC(C)=O + O[N+](=O)[O-] → CC(=O)Nc1cc([N+](=O)[O-])ncc1OC(C)=O + O	nitration of the aromatic ring with nitric acid	-1.209	-1.147
CC(=O)Nc1ccncc1OC(C)=O + O → CC(=O)Nc1ccncc1O + CC(=O)O	hydrolysis of the C(=O)-O bond	-0.214	-0.236
CC(=O)Nc1ccncc1OC(C)=O + ClCl → CC(=O)Nc1c(Cl)cncc1OC(C)=O + Cl	chlorination of the aromatic ring	-1.149	-1.087
CC(=O)Nc1ccncc1OC(C)=O + ClCl → CC(=O)Nc1cc(Cl)ncc1OC(C)=O + Cl	chlorination of the aromatic ring	-1.305	-1.282
CC(=O)Nc1ccncc1S + C → CC + O=CNc1ccncc1S	exchange of groups with methane	0.397	0.391
CC(=O)Nc1ccncc1S + O[N+](=O)[O-] → CC(=O)Nc1cc([N+](=O)[O-])ncc1S + O	nitration of the aromatic ring with nitric acid	-1.187	-1.132
CC(=O)Nc1ccncc1S + ClCl → O=C(CCl)Nc1ccncc1S + Cl	chlorination of a saturated carbon	-1.131	-1.080
CC(=O)Nc1ccncc1S + ClCl → CC(=O)Nc1cc(Cl)ncc1S + Cl	chlorination of the aromatic ring	-1.318	-1.295
CC(=O)Nc1ccncc1S(C)(=O)=O + O → CC(=O)O + CS(=O)(=O)c1cnccc1N	hydrolysis of the C(=O)-N bond	-0.043	-0.102
CC(=O)Nc1ccncc1S(C)(=O)=O + ClCl → CC(=O)Nc1ccncc1S(=O)(=O)CCl + Cl	chlorination of a saturated carbon	-1.001	-0.968
CC(=O)Nc1ccncc1S(C)(=O)=O + ClCl → CS(=O)(=O)c1cnccc1NC(=O)CCl + Cl	chlorination of a saturated carbon	-1.086	-1.030